Bond dissociation enthalpy by substituent, computed (gas phase, 298.15 K, machine-learned potential, ±0.5 kcal/mol)

| substituent | molecule | product | bond dissociation enthalpy (kcal/mol) |
| --- | --- | --- | --- |
| methoxy | COc1cccc(OC(C)=O)n1 | COc1[c]ccc(OC(C)=O)n1 + [H] | 115.7 |
| dimethylamino | CC(=O)Oc1cccc(N(C)C)n1 | CC(=O)Oc1cc[c]c(N(C)C)n1 + [H] | 112.4 |
| methylsulfonyl | CC(=O)Oc1cccc(S(C)(=O)=O)n1 | CC(=O)Oc1cc[c]c(S(C)(=O)=O)n1 + [H] | 116.9 |
| chloro | CC(=O)Oc1cccc(Cl)n1 | CC(=O)Oc1cc[c]c(Cl)n1 + [H] | 115.6 |
| acetamido | CC(=O)Nc1cccc(OC(C)=O)n1 | CC(=O)Nc1[c]ccc(OC(C)=O)n1 + [H] | 115.1 |
| hydroxy | CC(=O)Oc1cccc(O)n1 | CC(=O)Oc1cc[c]c(O)n1 + [H] | 116.0 |
| benzyl | CC(=O)Oc1cccc(Cc2ccccc2)n1 | CC(=O)Oc1cc[c]c(Cc2ccccc2)n1 + [H] | 114.2 |
| trifluoromethyl | CC(=O)Oc1cccc(C(F)(F)F)n1 | CC(=O)Oc1cc[c]c(C(F)(F)F)n1 + [H] | 115.6 |
| methoxycarbonyl | COC(=O)c1cccc(OC(C)=O)n1 | COC(=O)c1[c]ccc(OC(C)=O)n1 + [H] | 115.9 |
| isopropyl | CC(=O)Oc1cccc(C(C)C)n1 | CC(=O)Oc1cc[c]c(C(C)C)n1 + [H] | 113.9 |
| ethyl | CCc1cccc(OC(C)=O)n1 | CCc1[c]ccc(OC(C)=O)n1 + [H] | 113.9 |
| amino | CC(=O)Oc1cccc(N)n1 | CC(=O)Oc1cc[c]c(N)n1 + [H] | 114.1 |
| formyl | CC(=O)Oc1cccc(C=O)n1 | CC(=O)Oc1cc[c]c(C=O)n1 + [H] | 116.1 |
| tert-butyl | CC(=O)Oc1cccc(C(C)(C)C)n1 | CC(=O)Oc1cc[c]c(C(C)(C)C)n1 + [H] | 112.9 |
| methylthio | CSc1cccc(OC(C)=O)n1 | CSc1[c]ccc(OC(C)=O)n1 + [H] | 114.7 |
| nitro | CC(=O)Oc1cccc([N+](=O)[O-])n1 | CC(=O)Oc1cc[c]c([N+](=O)[O-])n1 + [H] | 116.3 |
| fluoro | CC(=O)Oc1cccc(F)n1 | CC(=O)Oc1cc[c]c(F)n1 + [H] | 116.2 |
| mercapto | CC(=O)Oc1cccc(S)n1 | CC(=O)Oc1cc[c]c(S)n1 + [H] | 114.7 |
| ethynyl | C#Cc1cccc(OC(C)=O)n1 | C#Cc1[c]ccc(OC(C)=O)n1 + [H] | 115.0 |
| phenyl | CC(=O)Oc1cccc(-c2ccccc2)n1 | CC(=O)Oc1cc[c]c(-c2ccccc2)n1 + [H] | 112.9 |
| cyclopropyl | CC(=O)Oc1cccc(C2CC2)n1 | CC(=O)Oc1cc[c]c(C2CC2)n1 + [H] | 114.1 |
| cyano | CC(=O)Oc1cccc(C#N)n1 | CC(=O)Oc1cc[c]c(C#N)n1 + [H] | 115.7 |
| aminomethyl | CC(=O)Oc1cccc(CN)n1 | CC(=O)Oc1cc[c]c(CN)n1 + [H] | 114.0 |
| carbamoyl | CC(=O)Oc1cccc(C(N)=O)n1 | CC(=O)Oc1cc[c]c(C(N)=O)n1 + [H] | 116.5 |
| acetoxy | CC(=O)Oc1cccc(OC(C)=O)n1 | CC(=O)Oc1[c]ccc(OC(C)=O)n1 + [H] | 115.7 |
| H | 2-acetoxypyridine, CC(=O)Oc1ccccn1 | CC(=O)Oc1cc[c]cn1 + [H] | 114.3 |
| vinyl | C=Cc1cccc(OC(C)=O)n1 | C=Cc1[c]ccc(OC(C)=O)n1 + [H] | 114.1 |
| acetyl | CC(=O)Oc1cccc(C(C)=O)n1 | CC(=O)Oc1cc[c]c(C(C)=O)n1 + [H] | 115.9 |
| carboxy | CC(=O)Oc1cccc(C(=O)O)n1 | CC(=O)Oc1cc[c]c(C(=O)O)n1 + [H] | 116.8 |
| bromo | CC(=O)Oc1cccc(Br)n1 | CC(=O)Oc1cc[c]c(Br)n1 + [H] | 115.4 |
| hydroxymethyl | CC(=O)Oc1cccc(CO)n1 | CC(=O)Oc1cc[c]c(CO)n1 + [H] | 114.4 |